**Conformers of c1ncnc(CS[C@@H]2CN[C@H]3CCS[C@@H]32)n1, computed (gas phase, atoms numbered as in the SMILES, hydrogens last, ±0.004 eV)**

conformer: shape | ΔE (eV)
1: N4-C5-C6-S7 -89°; C5-C6-S7-C8 74°; C6-S7-C8-C9 -169° | 0.000
2: N4-C5-C6-S7 92°; C5-C6-S7-C8 75°; C6-S7-C8-C9 -168° | 0.004